Computed geometry and vibrations (gas phase, Å, at the energy minimum):

CS[C@@H]1CSCC[C@H](OC(=O)[C@@H]2CCNCO2)[C@@H]1C=O, C13H21NO4S2:

Vibrational wavenumbers, cm⁻¹: 16, 35, 46, 61, 80, 89, 108, 113, 127, 141, 150, 180, 191, 212, 229, 230, 263, 270, 301, 327, 343, 358, 397, 401, 436, 451, 488, 530, 555, 576, 597, 629, 649, 686, 732, 758, 783, 790, 807, 836, 861, 880, 895, 915, 920, 926, 940, 956, 981, 983, 994, 1009, 1031, 1040, 1056, 1069, 1073, 1126, 1150, 1158, 1163, 1185, 1192, 1202, 1237, 1248, 1255, 1257, 1275, 1291, 1302, 1321, 1330, 1332, 1349, 1350, 1364, 1370, 1375, 1380, 1388, 1412, 1417, 1418, 1434, 1471, 1475, 1476, 1479, 1492, 1494, 1498, 1504, 1514, 1767, 1770, 2948, 3027, 3029, 3036, 3038, 3038, 3040, 3053, 3054, 3060, 3062, 3066, 3095, 3107, 3111, 3122, 3122, 3123, 3143, 3144, 3520
Zero-point energy: 213.9 kcal/mol
Entropy at 298.15 K (vibrations below 60 cm^-1 counted as 60): 620.3 J/(mol K)
Rotational constants (GHz): 0.491, 0.167, 0.144

41
C13H21NO4S2
C 2.0259 0.4748 -2.2082
O 2.0591 3.2039 -1.0937
C -1.9923 -2.0706 3.2384
H -1.0613 -0.7975 4.7026
C -3.0912 -0.2132 2.2416
H 3.0193 -1.2109 -0.0813
C 1.1264 2.4693 -0.8743
H 0.1638 2.8699 -0.5140
H 1.6575 -0.5226 -2.4617
H -0.1509 0.8332 3.2011
C -0.8115 0.5971 -3.3227
N -3.2587 -1.3560 3.0874
H 1.7774 0.6501 -0.0991
H -1.5762 1.6392 -1.6179
C -0.8666 -1.1449 3.6870
H 0.0755 -0.8275 -0.9649
H 2.5220 2.2520 -3.3295
H -0.3461 -0.3488 -3.6025
S 0.2563 1.9801 -3.7932
C 1.9194 1.3516 -3.4506
C -1.2220 0.6358 -1.8558
H 2.2942 0.7982 -4.3091
H -2.0594 -0.0473 -1.6939
H -1.7441 -2.5110 2.2692
H -1.6992 0.7081 -3.9434
C 3.6828 -1.3028 -0.9402
C 1.2220 0.9618 -0.9890
H 4.6856 -1.5326 -0.5885
C -0.1254 0.2422 -0.8834
H -2.8460 -0.5661 1.2353
H -4.0060 0.3701 2.2087
H -3.5954 -1.0570 3.9945
H -2.1265 -2.8914 3.9400
H 3.3385 -2.1081 -1.5866
C -0.2048 -0.2746 1.4209
H 0.0955 -1.6537 3.6722
O -2.0788 0.7007 2.6713
C -0.8183 0.0793 2.7776
O 0.6510 -1.1140 1.2783
O -0.6839 0.4855 0.4293
S 3.7923 0.2481 -1.8520

CS[C@@H]1CSCCCS[C@@H]1C(C)=O, C9H16OS3:

Vibrational wavenumbers, cm⁻¹: 32, 58, 81, 98, 124, 142, 147, 160, 175, 179, 220, 243, 256, 282, 306, 347, 366, 416, 456, 495, 532, 619, 641, 665, 701, 737, 754, 778, 799, 835, 865, 902, 951, 969, 983, 999, 1016, 1031, 1053, 1084, 1091, 1156, 1177, 1194, 1215, 1220, 1258, 1264, 1291, 1296, 1311, 1331, 1340, 1354, 1381, 1393, 1446, 1457, 1467, 1474, 1475, 1484, 1499, 1499, 1761, 3030, 3039, 3045, 3048, 3049, 3053, 3070, 3074, 3087, 3095, 3109, 3122, 3127, 3138, 3162, 3163
Zero-point energy: 149.7 kcal/mol
Entropy at 298.15 K (vibrations below 60 cm^-1 counted as 60): 520.6 J/(mol K)
Rotational constants (GHz): 0.713, 0.470, 0.358

29
C9H16OS3
H 1.0620 2.0342 -4.2732
H 2.7666 -0.8238 -1.1819
S 2.2312 -1.2303 1.0807
H 2.3603 1.9180 -3.0764
H -0.0598 -0.7365 2.6626
O -0.3240 2.7853 -0.5776
H -0.6316 -2.3133 3.1221
H -1.9631 -2.6021 1.1714
C 0.9116 -2.3558 1.6282
H -2.3347 -1.0405 1.8809
C -0.3274 -1.7143 2.2599
C -2.3045 1.9537 0.4364
C -1.5591 -1.6073 1.3646
H 1.4090 -2.9810 2.3682
H 0.1176 0.3985 1.0160
S -1.3280 -0.9405 -0.3065
C 1.0060 0.3667 -0.9145
S 0.5479 0.3775 -2.6829
C 1.2813 1.9386 -3.2122
H -2.5349 3.0038 0.5865
H -2.4042 1.4029 1.3716
H 0.8435 2.7681 -2.6660
C 1.8185 -0.9011 -0.6526
H 1.6216 1.2492 -0.7429
C -0.2242 0.4732 -0.0214
H -3.0102 1.5163 -0.2689
H 0.6446 -2.9975 0.7878
C -0.9112 1.8307 -0.1177
H 1.2953 -1.7727 -1.0420

CS[C@@H]1CSCCCS[C@H]1C(C)=O, C9H16OS3:

Vibrational wavenumbers, cm⁻¹: 50, 62, 72, 95, 120, 139, 146, 173, 178, 186, 204, 226, 260, 281, 308, 329, 358, 379, 464, 476, 558, 607, 661, 682, 715, 733, 748, 768, 807, 837, 874, 888, 962, 977, 978, 984, 995, 1035, 1061, 1094, 1119, 1158, 1168, 1183, 1205, 1224, 1257, 1285, 1288, 1297, 1313, 1345, 1359, 1372, 1383, 1394, 1447, 1459, 1472, 1473, 1478, 1486, 1487, 1489, 1768, 3027, 3042, 3042, 3047, 3057, 3066, 3073, 3080, 3082, 3113, 3118, 3121, 3130, 3138, 3148, 3165
Zero-point energy: 149.9 kcal/mol
Entropy at 298.15 K (vibrations below 60 cm^-1 counted as 60): 523.0 J/(mol K)
Rotational constants (GHz): 0.668, 0.502, 0.334

29
C9H16OS3
C 1.0124 -0.5602 -0.3973
H -2.8552 -2.5541 0.2212
C 0.5831 2.0522 0.5586
H -1.8082 -2.7272 1.6543
C -1.9767 -3.0505 0.6296
S -2.3522 1.2084 -0.5144
O 1.3317 -0.7755 1.9561
H -0.8882 3.5546 0.8715
H -2.2428 -0.9357 -1.4147
C -1.4519 -0.2268 -1.1734
H 1.3359 2.4858 1.2132
C 1.8118 -0.9188 0.8533
H -0.8496 2.3670 -1.9451
S -0.5206 -2.7180 -0.3745
H -2.0650 3.4225 -1.2401
C -1.3500 2.6319 -1.0157
H -0.9711 0.0527 -2.1109
H 3.7305 -0.7760 -0.0851
H 1.4188 -1.1004 -1.2568
C -0.3509 3.1267 0.0226
H -2.1395 -4.1252 0.6116
H 3.1581 -2.4171 0.2094
H 3.7518 -1.4412 1.5728
H 0.2312 3.9359 -0.4265
C -0.4657 -0.9029 -0.2155
H 0.0286 1.3172 1.1375
H -0.7408 -0.6809 0.8159
S 1.4218 1.1675 -0.7893
C 3.2126 -1.4120 0.6314

CS[C@@H]1CSN[C@@H]1[C@@H](C)c1n[nH]cc1Cl, C9H14ClN3S2:

Vibrational wavenumbers, cm⁻¹: 16, 34, 62, 73, 88, 123, 140, 172, 181, 192, 228, 231, 238, 278, 295, 369, 375, 454, 482, 497, 541, 558, 635, 652, 675, 721, 745, 748, 773, 790, 803, 876, 931, 947, 964, 976, 988, 989, 1013, 1042, 1074, 1075, 1096, 1114, 1159, 1175, 1216, 1228, 1251, 1255, 1283, 1295, 1325, 1332, 1360, 1387, 1407, 1419, 1428, 1476, 1485, 1490, 1491, 1497, 1504, 1525, 1578, 3036, 3041, 3041, 3052, 3065, 3083, 3118, 3125, 3126, 3138, 3144, 3280, 3455, 3688
Zero-point energy: 144.7 kcal/mol
Entropy at 298.15 K (vibrations below 60 cm^-1 counted as 60): 534.9 J/(mol K)
Rotational constants (GHz): 0.660, 0.301, 0.271

29
C9H14ClN3S2
N 2.7851 1.1620 1.1615
H 1.5672 0.9681 -3.0480
C -0.9345 0.7083 -0.6624
C 1.5243 0.4228 -0.3799
C 0.3840 0.3513 -1.3447
H -0.1781 1.2019 -3.2559
H -3.2414 -0.6002 1.3843
H -2.0591 -0.4759 -1.8664
C -1.2562 -0.0606 0.6377
H 0.3276 -0.6839 -1.6929
C -2.7194 0.2561 0.9649
N 1.6315 1.4029 0.5138
H -2.1829 -2.2111 2.4388
C -1.1804 -2.4121 2.0665
N -2.0631 0.4970 -1.5703
H 3.0739 1.7874 1.8893
C 0.6448 1.2601 -2.5473
C 3.4291 0.0623 0.7160
C 2.6351 -0.4410 -0.2870
H 4.3644 -0.2740 1.1243
Cl 2.9256 -1.8358 -1.2320
S -0.9719 -1.8361 0.3753
H 0.7469 2.2938 -2.2171
H -1.0194 -3.4873 2.0545
S -3.4760 0.7587 -0.6323
H -0.4425 -1.9486 2.7185
H -2.7923 1.0953 1.6549
H -0.9251 1.7709 -0.4050
H -0.5969 0.2680 1.4408

CS[C@@H]1CSN[C@H]1[C@@H](C)c1n[nH]cc1Cl, C9H14ClN3S2:

Vibrational wavenumbers, cm⁻¹: 14, 29, 56, 85, 100, 130, 142, 174, 183, 216, 226, 231, 242, 246, 353, 364, 412, 424, 480, 488, 507, 537, 617, 654, 686, 717, 731, 747, 786, 798, 808, 906, 936, 952, 970, 980, 988, 995, 1014, 1050, 1076, 1079, 1085, 1118, 1155, 1183, 1222, 1235, 1249, 1280, 1304, 1312, 1328, 1355, 1358, 1372, 1412, 1421, 1454, 1475, 1490, 1491, 1499, 1500, 1501, 1522, 1575, 3035, 3041, 3045, 3052, 3062, 3075, 3116, 3130, 3130, 3136, 3144, 3282, 3474, 3685
Zero-point energy: 145.0 kcal/mol
Entropy at 298.15 K (vibrations below 60 cm^-1 counted as 60): 531.1 J/(mol K)
Rotational constants (GHz): 0.598, 0.332, 0.267

29
C9H14ClN3S2
C 1.4788 -0.7791 1.9433
Cl 2.7239 -1.5337 -1.9503
N -0.5152 -3.3007 -0.8965
H -1.6491 -0.8517 1.2286
N -0.5570 -2.3112 0.0112
C 1.2604 -2.1244 -1.2939
C -0.2977 0.5924 0.7849
S -2.6690 1.1522 1.5227
H -2.1344 2.8303 -0.1230
C 0.6748 3.2866 -0.6353
C 0.5290 -1.5735 -0.2206
C -0.9680 1.0292 -0.5315
C 0.5621 -3.2354 -1.7056
H -3.0597 1.5195 -0.8708
H 2.3712 -1.3845 1.7902
H 1.3963 2.9388 0.1003
H -1.2170 0.1212 -1.0846
H -0.1490 3.7915 -0.1344
H 1.6291 0.1785 0.0274
H 0.7534 -3.9501 -2.4847
H 1.1638 3.9949 -1.2995
N -1.3609 0.0400 1.6222
C 0.8761 -0.3693 0.5994
S 0.0855 1.9427 -1.6815
H 1.7541 0.1036 2.5202
H -1.2456 -3.9873 -0.9025
H 0.7596 -1.3534 2.5230
C -2.2685 1.7515 -0.1625
H 0.0728 1.4813 1.3037

CS[C@@H]1CSN[C@H]1[C@H](C)c1n[nH]cc1Cl, C9H14ClN3S2:

Vibrational wavenumbers, cm⁻¹: 15, 39, 47, 68, 96, 119, 149, 149, 178, 205, 223, 245, 251, 269, 312, 365, 423, 450, 470, 517, 533, 561, 653, 659, 712, 715, 743, 752, 758, 802, 807, 874, 924, 929, 946, 970, 978, 986, 1015, 1042, 1054, 1077, 1081, 1126, 1145, 1160, 1205, 1230, 1246, 1264, 1283, 1297, 1318, 1335, 1359, 1369, 1405, 1412, 1429, 1475, 1488, 1490, 1492, 1498, 1504, 1519, 1574, 3042, 3046, 3054, 3062, 3068, 3073, 3122, 3127, 3129, 3144, 3146, 3280, 3489, 3686
Zero-point energy: 144.7 kcal/mol
Entropy at 298.15 K (vibrations below 60 cm^-1 counted as 60): 534.0 J/(mol K)
Rotational constants (GHz): 0.562, 0.319, 0.294

29
C9H14ClN3S2
S 0.2741 -1.2217 2.5336
H -0.0896 -1.1905 0.1757
H 1.0457 1.0920 -1.2247
C 0.0510 2.8979 -0.6295
C 0.1793 1.3776 -0.6236
H -0.8165 3.2028 -0.0451
C 2.0555 -0.9249 0.3984
C 0.3915 0.8517 0.8038
S 2.9461 0.6372 0.7561
C -2.4214 -0.5159 -2.4435
H 2.1065 -1.1168 -0.6725
H 0.1609 -3.4478 3.2889
H -2.9239 -1.1785 -3.1238
C -1.0264 0.7308 -1.2290
H -0.2307 -3.3649 1.5636
N -3.0726 0.2522 -1.5457
C 0.6090 -0.6760 0.8369
H -4.0621 0.3141 -1.3978
N -2.2551 1.0136 -0.8011
H -0.0806 3.2624 -1.6473
H 1.5578 1.2647 2.4086
Cl 0.2311 -0.9147 -3.1115
H 1.4651 -3.2896 2.1050
H 2.5087 -1.7561 0.9324
C 0.4424 -3.0021 2.3379
C -1.0883 -0.2301 -2.2607
H -0.4788 1.1284 1.4031
N 1.5801 1.4547 1.4124
H 0.9412 3.3497 -0.2003